Calculated bond lengths and angles (isolated molecules, atoms numbered as in the SMILES, hydrogens last)

CC(=O)c1ccc2ccc(S(C)(=O)=O)nc2c1

bond     length (Å)
C1-C2    1.506
C2=O3    1.214
C2-C4    1.497
C4:C5    1.419
C5:C6    1.367
C6:C7    1.418
C7:C8    1.413
C8:C9    1.369
C9:C10   1.410
C10-S11  1.789
S11-C12  1.761
S11=O13  1.434
S11=O14  1.431
C10:N15  1.307
N15:C16  1.362
C16:C17  1.415
C17:C4   1.374
C16:C7   1.416

angle       value (degrees)
C1-C2-O3    121.4
C1-C2-C4    118.6
O3-C2-C4    120.0
C2-C4-C5    118.0
C2-C4-C17   121.9
C5-C4-C17   120.0
C4-C5-C6    120.6
C5-C6-C7    120.4
C6-C7-C8    123.0
C6-C7-C16   119.0
C8-C7-C16   118.0
C7-C8-C9    119.5
C8-C9-C10   117.4
C9-C10-S11  118.2

O=C(Cc1ccc2oncc2c1)c1cccc2n[nH]cc12

bond     length (Å)
O1=C2    1.219
C2-C3    1.519
C3-C4    1.512
C4:C5    1.414
C5:C6    1.382
C6:C7    1.392
C7:O8    1.349
O8:N9    1.403
N9:C10   1.302
C10:C11  1.430
C11:C12  1.400
C2-C13   1.480
C13:C14  1.377
C14:C15  1.422
C15:C16  1.369
C16:C17  1.414
C17:N18  1.344
N18:N19  1.339
N19:C20  1.348
C20:C21  1.391
C12:C4   1.384
C21:C13  1.423
C11:C7   1.387
C21:C17  1.425

angle      value (degrees)
O1-C2-C3   119.8
O1-C2-C13  120.4
C3-C2-C13  119.7
C2-C3-C4   111.7
C3-C4-C5   119.1
C3-C4-C12  120.8
C5-C4-C12  120.0
C4-C5-C6   122.4
C5-C6-C7   116.1
C6-C7-O8   126.7
C6-C7-C11  122.9
O8-C7-C11  110.3
C7-O8-N9   107.9
O8-N9-C10  107.1

COC(=O)[C@@H]1O[C@@H](N(O)[C@@H](S)CO)[C@H]1Br

bond      length (Å)
C1-O2     1.435
O2-C3     1.333
C3=O4     1.204
C3-C5     1.514
C5-O6     1.447
O6-C7     1.447
C7-N8     1.426
N8-O9     1.426
N8-C10    1.446
C10-S11   1.836
C10-C12   1.525
C12-O13   1.407
C7-C14    1.537
C14-Br15  1.922
C14-C5    1.520

angle      value (degrees)
C1-O2-C3   114.6
O2-C3-O4   124.8
O2-C3-C5   110.9
O4-C3-C5   124.4
C3-C5-O6   110.3
C3-C5-C14  115.5
O6-C5-C14  90.0
C5-O6-C7   92.1
O6-C7-N8   116.3
O6-C7-C14  89.3
N8-C7-C14  116.5
C7-N8-O9   109.4
C7-N8-C10  116.5
O9-N8-C10  109.1

O=[N+]([O-])[C@@H]1C[C@@H]1CCO

bond   length (Å)
O1=N2  1.223
N2-O3  1.223
N2-C4  1.463
C4-C5  1.497
C5-C6  1.495
C6-C7  1.506
C7-C8  1.513
C8-O9  1.423
C6-C4  1.513

angle     value (degrees)
O1-N2-O3  124.7
O1-N2-C4  116.2
O3-N2-C4  119.1
N2-C4-C5  118.9
N2-C4-C6  118.9
C5-C4-C6  59.6
C4-C5-C6  60.7
C5-C6-C7  121.8
C5-C6-C4  59.7
C7-C6-C4  122.3
C6-C7-C8  111.9
C7-C8-O9  107.6

O/N=C(\CB(O)O)Oc1ccccc1

bond     length (Å)
O1-N2    1.428
N2=C3    1.278
C3-C4    1.488
C4-B5    1.590
B5-O6    1.357
B5-O7    1.359
C3-O8    1.353
O8-C9    1.395
C9:C10   1.384
C10:C11  1.391
C11:C12  1.391
C12:C13  1.391
C13:C14  1.390
C14:C9   1.385

angle        value (degrees)
O1-N2-C3     109.4
N2-C3-C4     128.1
N2-C3-O8     118.6
C4-C3-O8     113.3
C3-C4-B5     112.7
C4-B5-O6     122.2
C4-B5-O7     118.1
O6-B5-O7     119.6
C3-O8-C9     117.3
O8-C9-C10    118.9
O8-C9-C14    119.2
C10-C9-C14   121.8
C9-C10-C11   118.9
C10-C11-C12  120.2

C(=C\[C@@H]1C[C@@H]2CCN[C@@H]2CCN1)/Nc1nnsn1

bond     length (Å)
C1=C2    1.334
C2-C3    1.497
C3-C4    1.533
C4-C5    1.525
C5-C6    1.543
C6-C7    1.520
C7-N8    1.458
N8-C9    1.464
C9-C10   1.518
C10-C11  1.524
C11-N12  1.460
C1-N13   1.393
N13-C14  1.356
C14:N15  1.380
N15:N16  1.290
N16:S17  1.652
S17:N18  1.624
N12-C3   1.462
N18:C14  1.319
C9-C5    1.553

angle      value (degrees)
C2-C1-N13  124.2
C1-C2-C3   122.4
C2-C3-C4   110.5
C2-C3-N12  107.7
C4-C3-N12  111.7
C3-C4-C5   115.4
C4-C5-C6   111.3
C4-C5-C9   116.9
C6-C5-C9   104.1
C5-C6-C7   104.1
C6-C7-N8   101.0
C7-N8-C9   105.5
N8-C9-C10  110.7
N8-C9-C5   103.7